Calculated bonds broken and formed (gas phase, 298.15 K, bond dissociation enthalpies in kJ/mol, ±2 kJ/mol):

CC(=O)OCNC(=O)C(N)CN + BrBr -> CC(=O)OBr + NCC(N)C(=O)NCBr; broken O-C in CC(=O)OCNC(=O)C(N)CN 350.8, Br-Br in BrBr 192.5; formed O-Br in CC(=O)OBr 177.8, C-Br in NCC(N)C(=O)NCBr 265.0; ΔH 543.3 - 442.8 = 100.5 kJ/mol